Deprotonation enthalpies (calculated, isolated molecules, 298.15 K, ±0.6 kcal/mol):

**CC(=O)NC1CCC(C2CC2)CC1**

ion formed	atom	deprotonation enthalpy (kcal/mol)
CC(=O)[N-]C1CCC(C2CC2)CC1	N	358.3
[CH2-]C(=O)NC1CCC(C2CC2)CC1	C	376.9

**CCOC(=O)CCN**

ion formed	atom	deprotonation enthalpy (kcal/mol)
CCOC(=O)[CH-]CN	C	370.0
CCOC(=O)CC[NH-]	N	391.5

**CC(=O)NC1CCC(c2ccc(F)cc2)C1**

ion formed	atom	deprotonation enthalpy (kcal/mol)
CC(=O)[N-]C1CCC(c2ccc(F)cc2)C1	N	354.2
[CH2-]C(=O)NC1CCC(c2ccc(F)cc2)C1	C	369.2